Conformers of OCCc1ccncc1/C=N/c1ccccn1, computed (gas phase, atoms numbered as in the SMILES, hydrogens last, ±0.4 kJ/mol)

| conformer | shape | ΔE (kJ/mol) |
| --- | --- | --- |
| 1 | H18-O1-C2-C3 -28°; O1-C2-C3-C4 -60°; C2-C3-C4-C5 -85°; C8-C9-C10-N11 158°; C10-N11-C12-C13 163°; hydrogen bond O1-H···N11 1.90 Å | 0.0 |
| 2 | H18-O1-C2-C3 61°; O1-C2-C3-C4 -144°; C2-C3-C4-C5 -105°; C8-C9-C10-N11 170°; C10-N11-C12-C13 151°; hydrogen bond O1-H···N11 2.29 Å | 7.9 |
| 3 | H18-O1-C2-C3 -66°; O1-C2-C3-C4 62°; C2-C3-C4-C5 -97°; C8-C9-C10-N11 3°; C10-N11-C12-C13 159° | 11.0 |
| 4 | H18-O1-C2-C3 -65°; O1-C2-C3-C4 -177°; C2-C3-C4-C5 -97°; C8-C9-C10-N11 174°; C10-N11-C12-C13 164° | 11.8 |
| 5 | H18-O1-C2-C3 70°; O1-C2-C3-C4 64°; C2-C3-C4-C5 -95°; C8-C9-C10-N11 170°; C10-N11-C12-C13 155° | 13.3 |